Acidities of C1CC2CSCNC2N1 (computed, gas phase, 298.15 K, from a machine-learned potential, ±2 kJ/mol):

ion formed	atom	deprotonation enthalpy (kJ/mol)
C1CC2CSCNC2[N-]1	N	1594